Computed conformers (gas phase, atoms numbered as in the SMILES, hydrogens last, ±0.004 eV)

C[S@@](=O)CC(=O)Cc1ccc(N)cc1

conformer: shape | ΔE (eV)
1: C1-S2-C4-C5 -57°; S2-C4-C5-O6 99°; C4-C5-C7-C8 -53°; C5-C7-C8-C9 -77°; C10-C11-N12-H24 -27° | 0.000
2: C1-S2-C4-C5 -56°; S2-C4-C5-O6 101°; C4-C5-C7-C8 -53°; C5-C7-C8-C9 -76°; C10-C11-N12-H24 158° | 0.005
3: C1-S2-C4-C5 -178°; S2-C4-C5-O6 -101°; C4-C5-C7-C8 57°; C5-C7-C8-C9 76°; C10-C11-N12-H24 26° | 0.063
4: C1-S2-C4-C5 -180°; S2-C4-C5-O6 -104°; C4-C5-C7-C8 60°; C5-C7-C8-C9 73°; C10-C11-N12-H24 156° | 0.064

C=CO[C@@H](/C=C\C(C)(C)C)C(C)=O

1: C1-C2-O3-C4 3°; C2-O3-C4-C5 169°; O3-C4-C5-C6 -153°; C5-C6-C7-C8 18°; O3-C4-C11-C12 -33° | 0.000
2: C1-C2-O3-C4 -3°; C2-O3-C4-C5 76°; O3-C4-C5-C6 -157°; C5-C6-C7-C8 139°; O3-C4-C11-C12 -30° | 0.034
3: C1-C2-O3-C4 2°; C2-O3-C4-C5 170°; O3-C4-C5-C6 -132°; C5-C6-C7-C8 62°; O3-C4-C11-C12 -37° | 0.035
4: C1-C2-O3-C4 0°; C2-O3-C4-C5 169°; O3-C4-C5-C6 -114°; C5-C6-C7-C8 59°; O3-C4-C11-C12 160° | 0.131